Computed geometry (isolated molecules, Å, at the energy minimum)

25
C10H13ClO
C 1.5999 1.8790 -1.3803
C 2.9217 1.1109 -1.1595
H 3.6183 1.6806 -0.5470
H 3.4419 0.7379 -2.0377
C -0.3967 0.6361 -0.2543
H 1.6288 2.9644 -1.3428
H 1.0860 1.5648 -2.2862
C -0.8853 -0.2155 0.8766
H 1.8045 -0.7603 -0.9070
Cl -0.6440 1.5734 2.9183
H 1.1467 1.7214 0.7580
C 1.0162 1.1472 -0.1599
H -3.9955 -2.8126 -1.3457
O -1.0850 0.8629 -1.2303
H -3.7169 -3.0266 0.4684
H -0.6109 -0.7759 2.9224
H -2.3159 -1.0209 -1.3929
H 0.8359 -0.0808 2.1738
C -0.2482 -0.0373 2.2157
H -2.1073 -1.7287 1.6165
H 2.6159 -0.2887 0.6000
C -3.4680 -2.5147 -0.4521
C -1.8412 -1.1579 0.7308
C 2.1450 0.0838 -0.3075
C -2.5458 -1.5426 -0.4772

Structure: C=C/C=C(/CCl)C(=O)C1CCC1

19
C5H10F2NP
C 0.1360 2.2587 0.8617
N 0.4272 1.0378 1.5287
C -0.9536 -1.9889 -0.9666
H 0.8921 -0.9734 1.0316
H -1.1939 -2.2791 -1.9886
H 1.7949 -1.1700 -1.3667
H -1.7130 0.6308 1.5712
F 0.0373 3.2320 1.7909
H -1.8492 -2.1128 -0.3599
F 1.1736 2.5668 0.0505
H 1.7181 0.5692 -1.7209
C 0.1655 -0.2053 0.7836
H -0.1699 -2.6470 -0.5882
C 1.1840 -0.3761 -1.7987
P -0.4338 -0.2289 -0.9485
H -0.7102 -0.2294 2.8409
H -0.7764 2.2659 0.2618
C -0.7461 0.2410 1.8705
H 1.0175 -0.5914 -2.8535

Structure: CP(C)[C@@H]1C[N@]1C(F)F